## Proton affinities of CC(C)(C)N1CCOC(Cc2ccccc2)C1, computed (isolated molecules, 298.15 K, from a machine-learned potential, ±3 kJ/mol)

ion formed,atom,proton affinity (kJ/mol)
CC(C)(C)[NH+]1CCOC(Cc2ccccc2)C1,N,989.0
CC(C)(C)N1CC[OH+]C(Cc2ccccc2)C1,O,868.5